A molecule relaxed and distorted: calculated positions (bohr); atoms in the order of the SMILES, hydrogens last

# O=C(/C=C\S)OCBr

Relaxed:
13
positions
O -1.087 -2.105 -0.425
C -0.134 -0.071 0.036
C 2.430 0.752 -0.555
C 4.162 -0.673 -1.758
S 3.956 -3.720 -2.914
O -1.426 1.788 1.227
C -3.939 1.115 1.849
Br -5.442 3.985 3.482
H 2.931 2.641 0.022
H 6.005 0.147 -2.093
H 1.553 -4.106 -2.197
H -5.027 0.702 0.164
H -3.979 -0.455 3.162

0.0856 hartree higher:
13
positions
O -1.373 -2.715 -0.562
C -0.134 -0.071 0.036
C 2.430 0.752 -0.555
C 4.162 -0.673 -1.758
S 3.956 -3.720 -2.914
O -1.426 1.788 1.227
C -3.939 1.115 1.849
Br -5.442 3.985 3.482
H 2.931 2.641 0.022
H 6.005 0.147 -2.093
H 1.553 -4.106 -2.197
H -5.027 0.702 0.164
H -3.979 -0.455 3.162